# Calculated tautomeric equilibria (gas phase, 298.15 K, machine-learned potential, ±0.4 kcal/mol)

tautomer A: tautomer B; ΔH (A to B) (kcal/mol); ΔG (A to B) (kcal/mol)
- CC(=CO)CCO: CC(C=O)CCO; -5.3; -5.5
- C=CCCC(O)=NO: C=CCCC(=O)NO; -2.1; -1.8
- C=CCCC(O)N=O: C=CCCC(=O)NO; -25.2; -25.0
- C=CCC=C(O)NO: C=CCCC(=O)NO; -22.8; -23.2
- CN(C)C(O)=CCF: CN(C)C(=O)CCF; -23.0; -24.1
- CCC(C)=C(O)OO: CCC(C)C(=O)OO; -26.7; -25.7
- CC#CNC=C(O)O: CC#CNCC(=O)O; -23.2; -23.5
- C#CC1=NC(=C)ON1: C#Cc1noc(C)n1; -32.3; -32.9